Computed conformers (gas phase, atoms numbered as in the SMILES, hydrogens last, ±0.1 kcal/mol)

CC(=O)N(N)C(=O)c1cccc(C(=O)[C@H]2CCS[C@H](CN)C2)c1

conformer	shape	energy above the lowest (kcal/mol)
1	C1-C2-N4-N5 176°; C2-N4-N5-H27 -59°; C2-N4-C6-O7 -14°; N4-C6-C8-C9 147°; C11-C12-C13-O14 -173°; C13 on C15 equatorial; C20 on C19 axial	0.00
2	C1-C2-N4-N5 -18°; C2-N4-N5-H27 -114°; C2-N4-C6-O7 143°; N4-C6-C8-C9 156°; C11-C12-C13-O14 13°; C13 on C15 equatorial; C20 on C19 axial	0.05
3	C1-C2-N4-N5 21°; C2-N4-N5-H27 -132°; C2-N4-C6-O7 -146°; N4-C6-C8-C9 -150°; C11-C12-C13-O14 -180°; C13 on C15 equatorial; C20 on C19 axial	0.16
4	C1-C2-N4-N5 19°; C2-N4-N5-H27 115°; C2-N4-C6-O7 -146°; N4-C6-C8-C9 -150°; C11-C12-C13-O14 -159°; C13 on C15 equatorial; C20 on C19 axial	3.28
5	C1-C2-N4-N5 -18°; C2-N4-N5-H27 -116°; C2-N4-C6-O7 145°; N4-C6-C8-C9 -35°; C11-C12-C13-O14 -3°	5.71

CC(=O)N(N)C(=O)c1cccc(C(=O)[C@H]2CCS[C@@H](CN)C2)c1

conformer	shape	energy above the lowest (kcal/mol)
1	C1-C2-N4-N5 -176°; C2-N4-N5-H27 -53°; C2-N4-C6-O7 15°; N4-C6-C8-C9 -148°; C11-C12-C13-O14 -173°; C13 on C15 equatorial; C20 on C19 equatorial	0.00
2	C1-C2-N4-N5 -177°; C2-N4-N5-H27 -70°; C2-N4-C6-O7 18°; N4-C6-C8-C9 -151°; C11-C12-C13-O14 -10°; C13 on C15 equatorial; C20 on C19 equatorial	1.48
3	C1-C2-N4-N5 177°; C2-N4-N5-H27 54°; C2-N4-C6-O7 -14°; N4-C6-C8-C9 147°; C11-C12-C13-O14 -173°	3.04
4	C1-C2-N4-N5 176°; C2-N4-N5-H27 63°; C2-N4-C6-O7 -16°; N4-C6-C8-C9 -35°; C11-C12-C13-O14 4°	4.14
5	C1-C2-N4-N5 176°; C2-N4-N5-H27 67°; C2-N4-C6-O7 -16°; N4-C6-C8-C9 -41°; C11-C12-C13-O14 166°	4.43

CC[C@H](C=O)COC

conformer	shape	energy above the lowest (kcal/mol)
1	C1-C2-C3-C4 68°; C2-C3-C4-O5 -126°; C2-C3-C6-O7 -56°; C3-C6-O7-C8 179°	0.00
2	C1-C2-C3-C4 -176°; C2-C3-C4-O5 13°; C2-C3-C6-O7 60°; C3-C6-O7-C8 179°	0.19
3	C1-C2-C3-C4 -69°; C2-C3-C4-O5 -17°; C2-C3-C6-O7 -178°; C3-C6-O7-C8 -179°	0.30
4	C1-C2-C3-C4 -64°; C2-C3-C4-O5 144°; C2-C3-C6-O7 62°; C3-C6-O7-C8 179°	0.51
5	C1-C2-C3-C4 -70°; C2-C3-C4-O5 -11°; C2-C3-C6-O7 -69°; C3-C6-O7-C8 176°	0.59